Computed conformers of CN(C)[C@H](C#N)CC=O (gas phase, atoms numbered as in the SMILES, hydrogens last, ±0.1 kcal/mol)

| conformer | shape | energy above the lowest (kcal/mol) |
| --- | --- | --- |
| 1 | C1-N2-C4-C5 -65°; N2-C4-C7-C8 -50°; C4-C7-C8-O9 132° | 0.00 |
| 2 | C1-N2-C4-C5 -76°; N2-C4-C7-C8 -75°; C4-C7-C8-O9 -18° | 0.40 |
| 3 | C1-N2-C4-C5 -66°; N2-C4-C7-C8 -171°; C4-C7-C8-O9 120° | 1.75 |
| 4 | C1-N2-C4-C5 -64°; N2-C4-C7-C8 78°; C4-C7-C8-O9 -143° | 2.00 |
| 5 | C1-N2-C4-C5 180°; N2-C4-C7-C8 -94°; C4-C7-C8-O9 -11° | 2.60 |

19
CN(C)[C@H](C#N)CC=O conformer 1, 0.00 kcal/mol
C 0.882 1.065 -1.547
N -0.042 0.495 -0.577
C -0.996 -0.390 -1.234
C 0.672 -0.137 0.518
C 1.474 -1.310 0.085
N 2.067 -2.221 -0.311
C -0.281 -0.539 1.642
C -1.158 0.635 1.994
O -2.355 0.561 2.111
H 1.477 0.299 -2.062
H 1.560 1.754 -1.045
H 0.315 1.621 -2.290
H -1.754 -0.722 -0.529
H -0.512 -1.267 -1.684
H -1.495 0.171 -2.019
H 1.378 0.601 0.905
H -0.905 -1.387 1.368
H 0.304 -0.820 2.521
H -0.631 1.591 2.156

19
CN(C)[C@H](C#N)CC=O conformer 2, 0.40 kcal/mol
C -1.812 -0.897 0.383
N -0.774 0.103 0.180
C -0.703 0.997 1.327
C 0.498 -0.521 -0.148
C 1.163 -1.117 1.037
N 1.640 -1.550 1.998
C 1.424 0.453 -0.863
C 1.002 0.657 -2.297
O 0.270 -0.091 -2.895
H -1.901 -1.513 -0.510
H -1.607 -1.546 1.247
H -2.760 -0.393 0.551
H 0.076 1.744 1.185
H -1.653 1.518 1.419
H -0.502 0.463 2.265
H 0.288 -1.335 -0.843
H 2.451 0.074 -0.880
H 1.464 1.416 -0.356
H 1.437 1.538 -2.799

19
CN(C)[C@H](C#N)CC=O conformer 3, 1.75 kcal/mol
C -1.227 -0.820 1.669
N -0.111 -0.095 1.076
C 1.126 -0.847 1.236
C -0.397 0.257 -0.303
C -0.511 -0.943 -1.177
N -0.566 -1.907 -1.814
C 0.634 1.234 -0.879
C 0.204 1.761 -2.224
O 0.030 2.933 -2.452
H -1.396 -1.796 1.195
H -2.135 -0.226 1.583
H -1.019 -0.981 2.724
H 1.973 -0.266 0.881
H 1.107 -1.809 0.708
H 1.275 -1.038 2.296
H -1.373 0.746 -0.309
H 0.750 2.065 -0.189
H 1.592 0.727 -1.007
H 0.046 1.006 -3.014

19
CN(C)[C@H](C#N)CC=O conformer 4, 2.00 kcal/mol
C 0.019 2.224 -0.240
N -0.010 0.816 -0.608
C 1.344 0.294 -0.734
C -0.846 0.058 0.305
C -0.313 0.058 1.696
N 0.152 0.083 2.755
C -1.121 -1.372 -0.169
C -0.013 -2.374 0.042
O 0.236 -3.254 -0.744
H 0.513 2.398 0.726
H -0.998 2.609 -0.186
H 0.556 2.777 -1.007
H 1.330 -0.715 -1.139
H 1.889 0.292 0.220
H 1.887 0.921 -1.436
H -1.805 0.576 0.350
H -1.975 -1.752 0.401
H -1.394 -1.353 -1.221
H 0.548 -2.287 0.989